Bonds broken and formed, computed (gas phase, 298.15 K, bond dissociation enthalpies in kJ/mol, ±2 kJ/mol)

C=CNC(C=C)c1ccc([N+](=O)[O-])cc1 + F → C=CNC(C=C)c1ccc(F)cc1 + O=[NH+][O-]: ΔH 56.9 kJ/mol
  broken: C-N in C=CNC(C=C)c1ccc([N+](=O)[O-])cc1 311.0, F-H in F 570.3
  formed: C-F in C=CNC(C=C)c1ccc(F)cc1 529.9, N-H in O=[NH+][O-] 294.5

C=CNC(C=C)c1ccccc1 + ClCl → C=CNC(Cl)C=C + Clc1ccccc1: ΔH -98.7 kJ/mol
  broken: C-C in C=CNC(C=C)c1ccccc1 337.5, Cl-Cl in ClCl 242.0
  formed: C-Cl in C=CNC(Cl)C=C 272.8, C-Cl in Clc1ccccc1 405.4

C=CNC(F)C=C + OO → C=CNO + C=CC(O)F: ΔH -97.2 kJ/mol
  broken: N-C in C=CNC(F)C=C 266.3, O-O in OO 209.5
  formed: N-O in C=CNO 204.1, C-O in C=CC(O)F 368.9

COc1ccc(C=CO)cc1 + [H][H] → COc1ccccc1 + C=CO: ΔH -17.8 kJ/mol
  broken: C-C in COc1ccc(C=CO)cc1 495.6, H-H in [H][H] 435.4
  formed: C-H in COc1ccccc1 475.5, C-H in C=CO 473.3